Conformers (calculated, gas phase, atoms numbered as in the SMILES, hydrogens last, ±0.1 kcal/mol):

C=Cc1cccc(C(=O)OCC)c1

| conformer | shape | ΔE (kcal/mol) |
| --- | --- | --- |
| 1 | C1-C2-C3-C4 178°; C6-C7-C8-O9 179°; C7-C8-O10-C11 179°; C8-O10-C11-C12 179° | 0.00 |
| 2 | C1-C2-C3-C4 -4°; C6-C7-C8-O9 180°; C7-C8-O10-C11 179°; C8-O10-C11-C12 180° | 0.04 |
| 3 | C1-C2-C3-C4 -174°; C6-C7-C8-O9 2°; C7-C8-O10-C11 179°; C8-O10-C11-C12 -179° | 0.05 |
| 4 | C1-C2-C3-C4 5°; C6-C7-C8-O9 0°; C7-C8-O10-C11 180°; C8-O10-C11-C12 -179° | 0.08 |
| 5 | C1-C2-C3-C4 -174°; C6-C7-C8-O9 -179°; C7-C8-O10-C11 -180°; C8-O10-C11-C12 -82° | 0.12 |

O=C(O)[C@@H](c1ccc(/C=N\C2CSC2)cc1)C(F)F

| conformer | shape | ΔE (kcal/mol) |
| --- | --- | --- |
| 1 | O1-C2-O3-H20 0°; O1-C2-C4-C5 -82°; C2-C4-C5-C6 -136°; C7-C8-C9-N10 39°; C9-N10-C11-C12 145° | 0.00 |
| 2 | O1-C2-O3-H20 1°; O1-C2-C4-C5 -83°; C2-C4-C5-C6 -135°; C7-C8-C9-N10 -46°; C9-N10-C11-C12 -154° | 0.73 |
| 3 | O1-C2-O3-H20 1°; O1-C2-C4-C5 98°; C2-C4-C5-C6 59°; C7-C8-C9-N10 139°; C9-N10-C11-C12 110° | 1.26 |
| 4 | O1-C2-O3-H20 0°; O1-C2-C4-C5 -126°; C2-C4-C5-C6 46°; C7-C8-C9-N10 44°; C9-N10-C11-C12 -110° | 1.62 |
| 5 | O1-C2-O3-H20 1°; O1-C2-C4-C5 97°; C2-C4-C5-C6 58°; C7-C8-C9-N10 -45°; C9-N10-C11-C12 -155° | 1.97 |

CC(=O)Nc1cccc(C=O)c1[N+](=O)[O-]

| conformer | shape | ΔE (kcal/mol) |
| --- | --- | --- |
| 1 | C1-C2-N4-C5 -177°; C2-N4-C5-C6 -20°; C8-C9-C10-O11 21°; C9-C12-N13-O14 37°; hydrogen bond N4-H···O15 1.92 Å | 0.00 |
| 2 | C1-C2-N4-C5 -177°; C2-N4-C5-C6 -22°; C8-C9-C10-O11 -155°; C9-C12-N13-O14 -130°; hydrogen bond N4-H···O14 2.01 Å | 1.45 |
| 3 | C1-C2-N4-C5 180°; C2-N4-C5-C6 -20°; C8-C9-C10-O11 -156°; C9-C12-N13-O14 -129°; hydrogen bond N4-H···O14 2.01 Å | 1.46 |
| 4 | C1-C2-N4-C5 -4°; C2-N4-C5-C6 -43°; C8-C9-C10-O11 17°; C9-C12-N13-O14 45°; hydrogen bond N4-H···O15 2.09 Å | 4.61 |
| 5 | C1-C2-N4-C5 -176°; C2-N4-C5-C6 130°; C8-C9-C10-O11 -13°; C9-C12-N13-O14 -50° | 4.85 |

CN(c1ccc(O)cc1)c1cccc2cncnc12

| conformer | shape | ΔE (kcal/mol) |
| --- | --- | --- |
| 1 | C1-N2-C3-C4 163°; C5-C6-O7-H25 -178°; C1-N2-C10-C11 118° | 0.00 |
| 2 | C1-N2-C3-C4 75°; C5-C6-O7-H25 179°; C1-N2-C10-C11 9° | 0.05 |
| 3 | C1-N2-C3-C4 72°; C5-C6-O7-H25 1°; C1-N2-C10-C11 9° | 0.12 |
| 4 | C1-N2-C3-C4 -8°; C5-C6-O7-H25 -180°; C1-N2-C10-C11 106° | 1.11 |
| 5 | C1-N2-C3-C4 19°; C5-C6-O7-H25 -179°; C1-N2-C10-C11 -122° | 1.50 |

OCC/N=C/C=C/C(F)F

| conformer | shape | ΔE (kcal/mol) |
| --- | --- | --- |
| 1 | H11-O1-C2-C3 48°; O1-C2-C3-N4 -59°; C2-C3-N4-C5 -132°; N4-C5-C6-C7 180°; C6-C7-C8-F9 -121° | 0.00 |
| 2 | H11-O1-C2-C3 167°; O1-C2-C3-N4 -70°; C2-C3-N4-C5 105°; N4-C5-C6-C7 179°; C6-C7-C8-F9 121° | 1.32 |
| 3 | H11-O1-C2-C3 48°; O1-C2-C3-N4 -59°; C2-C3-N4-C5 -130°; N4-C5-C6-C7 2°; C6-C7-C8-F9 6° | 2.84 |
| 4 | H11-O1-C2-C3 -72°; O1-C2-C3-N4 177°; C2-C3-N4-C5 116°; N4-C5-C6-C7 179°; C6-C7-C8-F9 5° | 2.93 |
| 5 | H11-O1-C2-C3 180°; O1-C2-C3-N4 180°; C2-C3-N4-C5 180°; N4-C5-C6-C7 -180°; C6-C7-C8-F9 121° | 3.37 |

OCC/N=C/C=C\C(F)F

| conformer | shape | ΔE (kcal/mol) |
| --- | --- | --- |
| 1 | H11-O1-C2-C3 46°; O1-C2-C3-N4 -59°; C2-C3-N4-C5 -132°; N4-C5-C6-C7 180°; C6-C7-C8-F9 -142° | 0.00 |
| 2 | H11-O1-C2-C3 71°; O1-C2-C3-N4 -61°; C2-C3-N4-C5 116°; N4-C5-C6-C7 26°; C6-C7-C8-F9 -179° | 0.05 |
| 3 | H11-O1-C2-C3 -47°; O1-C2-C3-N4 59°; C2-C3-N4-C5 133°; N4-C5-C6-C7 -180°; C6-C7-C8-F9 -58° | 0.15 |